Computed bond dissociation enthalpies (isolated molecules, 298.15 K, ±0.019 eV)

C=CC[SiH3]

bond: radicals formed; bond dissociation enthalpy (eV)
C-Si: [CH2]C=C (allyl radical) + [SiH3]; 3.129
C-H: C=C[CH][SiH3] + [H] (hydrogen atom); 3.702
Si-H: C=CC[SiH2] + [H] (hydrogen atom); 4.020
C-C: [CH]=C (vinyl radical) + [CH2][SiH3]; 4.274
C-H: C=[C]C[SiH3] + [H] (hydrogen atom); 4.631
C-H: [CH]=CC[SiH3] + [H] (hydrogen atom); 4.827

C=CC[Si](C)(C)C

C-Si: [CH2]C=C (allyl radical) + C[Si](C)C; 3.342
C-H: C=C[CH][Si](C)(C)C + [H] (hydrogen atom); 3.718
C-Si: C=CC[Si](C)C + [CH3] (methyl radical); 4.015
C-C: [CH]=C (vinyl radical) + [CH2][Si](C)(C)C; 4.300
C-H: [CH2][Si](C)(C)CC=C + [H] (hydrogen atom); 4.394
C-H: C=[C]C[Si](C)(C)C + [H] (hydrogen atom); 4.631
C-H: [CH]=CC[Si](C)(C)C + [H] (hydrogen atom); 4.822

C=CCc1cccs1 (2-allylthiophene)

C-H: C=C[CH]c1cccs1 + [H] (hydrogen atom); 3.374
C-C: [CH]=C (vinyl radical) + [CH2]c1cccs1; 3.711
C-C: [CH2]C=C (allyl radical) + [c]1cccs1; 4.038
C-H: C=[C]Cc1cccs1 + [H] (hydrogen atom); 4.695
C-H: [CH]=CCc1cccs1 + [H] (hydrogen atom); 4.831
C-H: C=CCc1c[c]cs1 + [H] (hydrogen atom); 4.997
C-H: C=CCc1[c]ccs1 + [H] (hydrogen atom); 5.001
C-H: C=CCc1cc[c]s1 + [H] (hydrogen atom); 5.095